Proton affinities, calculated (gas phase, 298.15 K, from a machine-learned potential, ±2 kJ/mol)

O=C(NC1CC2CCCC2N1)N1CCCc2ccccc21

| ion formed | atom | proton affinity (kJ/mol) |
| --- | --- | --- |
| O=C(NC1CC2CCCC2[NH2+]1)N1CCCc2ccccc21 | N | 1014 |
| [OH+]=C(NC1CC2CCCC2N1)N1CCCc2ccccc21 | O | 1004 |

CC(C)(C)CNC(=O)CS

| ion formed | atom | proton affinity (kJ/mol) |
| --- | --- | --- |
| CC(C)(C)CNC(=[OH+])CS | O | 899 |

CS(=O)(=O)c1nc([N+](=O)[O-])cs1

| ion formed | atom | proton affinity (kJ/mol) |
| --- | --- | --- |
| CS(=O)(=O)c1[nH+]c([N+](=O)[O-])cs1 | N | 820 |
| CS(=O)(=[OH+])c1nc([N+](=O)[O-])cs1 | O | 769 |

CC(C)c1cccc(NCBr)c1

| ion formed | atom | proton affinity (kJ/mol) |
| --- | --- | --- |
| CC(C)c1cccc([NH2+]CBr)c1 | N | 878 |

CCCNC(=O)C(N)Cl

| ion formed | atom | proton affinity (kJ/mol) |
| --- | --- | --- |
| CCCNC(=[OH+])C(N)Cl | O | 897 |
| CCCNC(=O)C([NH3+])Cl | N | 887 |

CS(=O)(=O)c1cccc2cc(C(N)=O)[nH]c12

| ion formed | atom | proton affinity (kJ/mol) |
| --- | --- | --- |
| CS(=O)(=O)c1cccc2cc(C(N)=[OH+])[nH]c12 | O | 880 |
| CS(=O)(=[OH+])c1cccc2cc(C(N)=O)[nH]c12 | O | 833 |

CC1CC(N)C(=O)O1

| ion formed | atom | proton affinity (kJ/mol) |
| --- | --- | --- |
| CC1CC([NH3+])C(=O)O1 | N | 889 |
| CC1CC(N)C(=[OH+])O1 | O | 865 |
| CC1CC(N)C(=O)[OH+]1 | O | 772 |

N#Cc1nc2ccc([N+](=O)[O-])cc2[nH]1

| ion formed | atom | proton affinity (kJ/mol) |
| --- | --- | --- |
| N#Cc1[nH]c2cc([N+](=O)[O-])ccc2[nH+]1 | N | 854 |
| [NH+]#Cc1nc2ccc([N+](=O)[O-])cc2[nH]1 | N | 754 |

C=Cc1cccc(NC(=O)CC2CC2)c1

| ion formed | atom | proton affinity (kJ/mol) |
| --- | --- | --- |
| C=Cc1cccc(NC(=[OH+])CC2CC2)c1 | O | 908 |

CP(C)C1SC1S(=O)(=O)Nc1n[nH]c(NN)c1OC(F)(F)F

| ion formed | atom | proton affinity (kJ/mol) |
| --- | --- | --- |
| CP(C)C1SC1S(=O)(=O)Nc1[nH+][nH]c(NN)c1OC(F)(F)F | N | 967 |
| C[PH+](C)C1SC1S(=O)(=O)Nc1n[nH]c(NN)c1OC(F)(F)F | P | 960 |
| CP(C)C1[SH+]C1S(=O)(=O)Nc1n[nH]c(NN)c1OC(F)(F)F | S | 846 |
| CP(C)C1SC1S(=O)(=O)Nc1n[nH]c(N[NH3+])c1OC(F)(F)F | N | 840 |
| CP(C)C1SC1S(=O)(=O)Nc1n[nH]c([NH2+]N)c1OC(F)(F)F | N | 815 |

COc1ccc(C2CCC2=O)cc1

| ion formed | atom | proton affinity (kJ/mol) |
| --- | --- | --- |
| COc1ccc(C2CCC2=[OH+])cc1 | O | 843 |
| C[OH+]c1ccc(C2CCC2=O)cc1 | O | 793 |

CCCOCC(C)(C)C

| ion formed | atom | proton affinity (kJ/mol) |
| --- | --- | --- |
| CCC[OH+]CC(C)(C)C | O | 841 |